Spring of single atoms of Be and O, Be12O13, calculated

Start (Å):
O 2.45 0.13 0.02
Be 1.81 1.37 0.32
Be 0.66 2.16 0.68
O -0.82 2.17 0.87
O -2.05 1.29 1.17
O -2.33 -0.29 1.70
O -1.77 -1.64 1.82
Be -0.50 -2.37 2.14
O 1.02 -2.07 2.44
O 2.15 -1.06 2.89
O 2.34 0.45 3.13
Be 1.52 1.67 3.44
Be 0.15 2.34 3.75
O -1.15 1.93 4.12
O -2.09 0.91 4.44
Be -2.37 -0.57 4.72
Be -1.40 -1.89 5.05
O -0.12 -2.31 5.34
Be 1.42 -1.84 5.64
Be 2.18 -0.68 5.88
Be 2.33 0.75 6.38
O 1.27 1.94 6.62
Be -0.20 2.30 6.84
O -1.57 1.68 7.26
Be -2.31 0.54 7.64

Relaxed: Be12O13
Energy released: 53.0 eV, ±2%

Relaxed positions (Å):
O 1.45 1.39 0.67
Be 2.37 0.79 1.59
Be 0.10 0.90 0.81
O -0.67 0.58 2.15
O -0.74 0.13 -0.40
O -1.06 -1.11 -0.12
O -0.37 -1.69 0.91
Be -0.21 -0.90 2.29
O 0.62 -1.50 3.36
O 2.29 -1.33 5.04
O 2.87 -0.05 2.63
Be 2.11 -0.94 3.50
Be -1.34 1.45 3.14
O -1.04 2.40 4.32
O -2.93 1.51 3.55
Be -2.41 1.93 4.93
Be -1.06 -1.28 6.71
O -0.22 -2.08 5.95
Be 0.76 -1.81 4.88
Be 2.50 -0.22 5.91
Be 1.69 1.53 6.57
O 0.61 2.43 6.60
Be -0.62 2.39 5.84
O -2.12 1.84 6.41
Be -1.92 0.55 7.04

Heated to 2200 K, 1.5 ps at each temperature: Be12O11 and O2